Heats of reaction, calculated (gas phase, 298.15 K, ±1.9 kJ/mol)

| reaction | ΔH (kJ/mol) | ΔG (kJ/mol) |
| --- | --- | --- |
| O=[N+]([O-])C=CP + 3 [H][H] (hydrogen) = NC=CP + 2 O (water) | -467.4 | -455.0 |
| O=[N+]([O-])C=CP + BrBr (bromine) = O=[N+]([O-])C(Br)C(P)Br | -85.0 | -39.2 |
| OB(O)C=CP + Br (hydrogen bromide) = OB(O)CC(P)Br | -63.0 | -18.3 |
| OB(O)C=CP + [H][H] (hydrogen) = OB(O)CCP | -113.0 | -77.8 |
| OC=CP + Cl (hydrogen chloride) = OC(Cl)CP | -53.0 | -10.1 |
| OC=CP + C=CC=C (1,3-butadiene) = OC1CC=CCC1P | -145.8 | -85.7 |
| OCC=CP + C=CC=C (1,3-butadiene) = OCC1CC=CCC1P | -165.2 | -100.7 |
| OCC=CP + Cl (hydrogen chloride) = OCCC(P)Cl | -60.6 | -15.4 |